A distorted molecule, computed forces (eV/Å, ±0.009) and positions (Å). Atoms in the order of the SMILES, hydrogens last

# C#CCC(=O)/N=C\S(C)(=O)=O

Energy above the relaxed shape: 5.477 eV

C1: force (5.656, -0.463, -2.924); at (-1.202, 0.168, 3.245)
C2: force (-5.967, 0.749, 2.372); at (-0.126, 0.038, 2.672)
C3: force (10.470, -2.847, -2.930); at (1.022, 0.130, 2.002)
C4: force (-6.394, 3.677, 3.431); at (1.247, 0.523, 0.475)
O5: force (3.897, -1.252, -1.374); at (2.095, 0.746, -0.281)
N6: force (-2.601, -1.869, -3.190); at (0.031, 1.361, 0.198)
C7: force (9.374, -2.577, 5.548); at (-0.876, 0.958, -0.720)
S8: force (-8.801, -3.338, -2.331); at (-0.771, -0.670, -1.280)
C9: force (0.806, 12.657, 2.900); at (0.195, -0.701, -2.679)
O10: force (0.586, 0.408, 0.666); at (-0.212, -1.577, -0.326)
O11: force (6.548, 1.441, 1.884); at (-2.375, -0.973, -1.761)
H12: force (-4.086, -0.013, 2.134); at (-2.073, 0.160, 3.679)
H13: force (-1.249, 1.895, 1.386); at (1.539, -0.970, 1.763)
H14: force (-2.249, -0.981, -1.549); at (1.938, 0.641, 2.629)
H15: force (-6.183, 4.455, -2.034); at (-1.581, 1.546, -0.901)
H16: force (-0.559, -0.829, -0.637); at (1.183, -0.297, -2.335)
H17: force (1.054, -1.869, 1.467); at (-0.276, 0.157, -3.378)
H18: force (-0.303, -9.242, -4.816); at (0.143, -1.482, -3.137)

Bond to hydrogen, length, relaxed length, force on H away from its neighbour:
C1–H12 0.973 1.062 4.609
C3–H13 1.239 1.089 -2.472
C3–H14 1.222 1.091 -2.891
C7–H15 0.936 1.087 7.852
C9–H16 1.121 1.088 -0.987
C9–H17 1.203 1.087 -2.599
C9–H18 0.907 1.087 10.409